Reaction energies (computed, gas phase, 298.15 K, from a machine-learned potential, ±2 kJ/mol)

reaction	type	reaction enthalpy (kJ/mol)
NC1CCCN1 + ClCl (chlorine) = NC1CC(Cl)CN1 + Cl (hydrogen chloride)	chlorination of a saturated carbon	-135
O=CC1CCCCC1O + C#N (hydrogen cyanide) = N#CC(O)C1CCCCC1O	addition of hydrogen cyanide to the carbonyl group	-59
C=CC=C([SiH3])C=O + Cl (hydrogen chloride) = O=CC([SiH3])=CCCCl	addition of hydrogen chloride to the C=C bond	-41